A relaxed molecule, calculated positions (Å). Atoms in the order of the SMILES, hydrogens last

atom x y z
C1 -0.657 2.410 2.601
C2 -0.635 1.281 1.896
C3 -0.076 1.194 0.512
O4 0.977 0.215 0.568
C5 1.714 0.112 -0.551
C6 2.427 -0.981 -0.835
S7 2.336 -2.455 0.106
C8 2.977 -2.012 1.689
O9 3.242 -3.382 -0.506
O10 0.959 -2.818 0.287
C11 -1.124 0.788 -0.496
C12 -1.861 1.770 -1.155
C13 -2.862 1.422 -2.053
C14 -3.105 0.078 -2.275
F15 -4.066 -0.266 -3.146
C16 -2.388 -0.920 -1.642
C17 -1.392 -0.558 -0.741
H18 -0.241 3.326 2.204
H19 -1.095 2.448 3.587
H20 -1.056 0.362 2.289
H21 0.356 2.160 0.231
H22 1.729 0.980 -1.203
H23 3.072 -1.024 -1.697
H24 2.365 -1.215 2.100
H25 2.905 -2.909 2.299
H26 4.013 -1.708 1.575
H27 -1.655 2.816 -0.966
H28 -3.444 2.167 -2.576
H29 -2.605 -1.956 -1.854
H30 -0.809 -1.327 -0.250

Bonds of each atom but hydrogen, with their lengths:
C1: C2 1.331, H18 1.082, H19 1.080
C2: C1 1.331, C3 1.495, H20 1.085
C3: C2 1.495, O4 1.439, C11 1.510, H21 1.095
O4: C3 1.439, C5 1.344
C5: O4 1.344, C6 1.336, H22 1.086
C6: C5 1.336, S7 1.751, H23 1.077
S7: C6 1.751, C8 1.764, O9 1.433, O10 1.435
C8: S7 1.764, H24 1.086, H25 1.087, H26 1.086
O9: S7 1.433
O10: S7 1.435
C11: C3 1.510, C12 1.393, C17 1.394
C12: C11 1.393, C13 1.389, H27 1.083
C13: C12 1.389, C14 1.384, H28 1.080
C14: C13 1.384, F15 1.342, C16 1.382
F15: C14 1.342
C16: C14 1.382, C17 1.391, H29 1.080
C17: C11 1.394, C16 1.391, H30 1.083

Double bonds: C1=C2, C5=C6, S7=O9, S7=O10
Aromatic bonds: C11:C12, C11:C17, C12:C13, C13:C14, C14:C16, C16:C17

C3 [C@@H]: H21, O4, C11 clockwise seen from C2
C5=C6 Z: O4 and S7 on the same side

SMILES: C=C[C@@H](O/C=C\S(C)(=O)=O)c1ccc(F)cc1